# Conformers (computed, gas phase, atoms numbered as in the SMILES, hydrogens last, machine-learned potential, ±0.1 kcal/mol)

## C=C(C)C/C(=N\COc1ccccc1)OC

conformer  shape                                                                                     ΔE (kcal/mol)
1          C1-C2-C4-C5 -3°; C2-C4-C5-N6 87°; C5-N6-C7-O8 71°; N6-C7-O8-C9 73°; C7-O8-C9-C10 171°     0.00
2          C1-C2-C4-C5 -120°; C2-C4-C5-N6 77°; C5-N6-C7-O8 58°; N6-C7-O8-C9 71°; C7-O8-C9-C10 173°   0.09
3          C1-C2-C4-C5 121°; C2-C4-C5-N6 -102°; C5-N6-C7-O8 58°; N6-C7-O8-C9 71°; C7-O8-C9-C10 -6°   0.39
4          C1-C2-C4-C5 -119°; C2-C4-C5-N6 81°; C5-N6-C7-O8 177°; N6-C7-O8-C9 73°; C7-O8-C9-C10 178°  0.56
5          C1-C2-C4-C5 117°; C2-C4-C5-N6 111°; C5-N6-C7-O8 67°; N6-C7-O8-C9 73°; C7-O8-C9-C10 -9°    0.73

## Cc1ccc(/C=C/[C@@H](O)C(F)F)cc1

conformer  shape                                                                      ΔE (kcal/mol)
1          C4-C5-C6-C7 174°; C6-C7-C8-O9 0°; C7-C8-O9-H23 -178°; C7-C8-C10-F11 63°    0.00
2          C4-C5-C6-C7 -166°; C6-C7-C8-O9 12°; C7-C8-O9-H23 57°; C7-C8-C10-F11 -61°   0.69
3          C4-C5-C6-C7 8°; C6-C7-C8-O9 132°; C7-C8-O9-H23 176°; C7-C8-C10-F11 -175°   0.73
4          C4-C5-C6-C7 167°; C6-C7-C8-O9 115°; C7-C8-O9-H23 55°; C7-C8-C10-F11 -59°   1.33
5          C4-C5-C6-C7 176°; C6-C7-C8-O9 127°; C7-C8-O9-H23 169°; C7-C8-C10-F11 -58°  1.34

## Cc1ccc(/C=C\[C@@H](O)C(F)F)cc1

conformer  shape                                                                         ΔE (kcal/mol)
1          C4-C5-C6-C7 -36°; C6-C7-C8-O9 91°; C7-C8-O9-H23 49°; C7-C8-C10-F11 58°        0.00
2          C4-C5-C6-C7 -138°; C6-C7-C8-O9 128°; C7-C8-O9-H23 -180°; C7-C8-C10-F11 -177°  0.22
3          C4-C5-C6-C7 45°; C6-C7-C8-O9 123°; C7-C8-O9-H23 -50°; C7-C8-C10-F11 71°       0.89
4          C4-C5-C6-C7 42°; C6-C7-C8-O9 127°; C7-C8-O9-H23 -57°; C7-C8-C10-F11 176°      1.08

## C[S@@](=O)[C@H](C=O)C[SiH3]

conformer  shape                                                     ΔE (kcal/mol)
1          C1-S2-C4-C5 70°; S2-C4-C5-O6 -110°; S2-C4-C7-Si8 -157°    0.00
2          C1-S2-C4-C5 -57°; S2-C4-C5-O6 100°; S2-C4-C7-Si8 -175°    0.15
3          C1-S2-C4-C5 -53°; S2-C4-C5-O6 105°; S2-C4-C7-Si8 -64°     0.49
4          C1-S2-C4-C5 56°; S2-C4-C5-O6 75°; S2-C4-C7-Si8 -159°      1.04
5          C1-S2-C4-C5 -160°; S2-C4-C5-O6 -119°; S2-C4-C7-Si8 -161°  1.07

## CO[C@@H](C(N)=O)c1ccccc1

conformer  shape                                                                    ΔE (kcal/mol)
1          C1-O2-C3-C4 167°; O2-C3-C4-N5 14°; C3-C4-N5-H17 -177°; O2-C3-C7-C8 -33°  0.00
2          C1-O2-C3-C4 76°; O2-C3-C4-N5 28°; C3-C4-N5-H17 172°; O2-C3-C7-C8 -2°     0.46
3          C1-O2-C3-C4 -82°; O2-C3-C4-N5 -12°; C3-C4-N5-H17 -170°; O2-C3-C7-C8 74°  3.01

## C#C[C@@]12CC[C@@H]1C[C@H](N(C#N)[C@H]1CCCSC1)C2

conformer  shape                                                        ΔE (kcal/mol)
1          C7-C8-N9-C10 -52°; C8-N9-C12-C13 95°; N9 on C12 equatorial   0.00
2          C7-C8-N9-C10 -49°; C8-N9-C12-C13 124°; N9 on C12 equatorial  0.65
3          C7-C8-N9-C10 -160°; C8-N9-C12-C13 75°; N9 on C12 equatorial  0.73
4          C7-C8-N9-C10 134°; C8-N9-C12-C13 138°; N9 on C12 equatorial  1.24
5          C7-C8-N9-C10 179°; C8-N9-C12-C13 165°; N9 on C12 equatorial  2.98